Heats of reaction, calculated (isolated molecules, 298.15 K, ±3 kJ/mol)

{"reaction": "hydroxymethylcyclohexane (OCC1CCCCC1) = C=C1CCCCC1 + water (O)", "heat_of_reaction_kj_per_mol": 27.7}
{"reaction": "hydroxymethylcyclohexane (OCC1CCCCC1) + methane (C) = methylcyclohexane (CC1CCCCC1) + methanol (CO)", "heat_of_reaction_kj_per_mol": 22.0}
{"reaction": "CS(=O)(=O)C=CC=O + hydroxylamine (NO) = CS(=O)(=O)C=CC=NO + water (O)", "heat_of_reaction_kj_per_mol": -63.6}
{"reaction": "CS(=O)(=O)C=CC=O + bromine (BrBr) = CS(=O)(=O)C(Br)C(Br)C=O", "heat_of_reaction_kj_per_mol": -90.8}
{"reaction": "C1CCC2SC2C1 + hydrogen peroxide (OO) = O=S1C2CCCCC21 + water (O)", "heat_of_reaction_kj_per_mol": -212.2}
{"reaction": "C1CCC2SC2C1 + chlorine (ClCl) = ClC12CCCCC1S2 + hydrogen chloride (Cl)", "heat_of_reaction_kj_per_mol": -124.0}
{"reaction": "Cc1cscc1CN + chlorine (ClCl) = Cc1cscc1C(N)Cl + hydrogen chloride (Cl)", "heat_of_reaction_kj_per_mol": -143.5}
{"reaction": "Cc1cscc1CN + nitric acid (O[N+](=O)[O-]) = Cc1c(CN)csc1[N+](=O)[O-] + water (O)", "heat_of_reaction_kj_per_mol": -112.7}
{"reaction": "CCC(C)(C)CN(C)C + chlorine (ClCl) = CCC(C)(CCl)CN(C)C + hydrogen chloride (Cl)", "heat_of_reaction_kj_per_mol": -125.3}
{"reaction": "CCC(C)(C)CN(C)C + methane (C) = CC(C)CN(C)C + propane (CCC)", "heat_of_reaction_kj_per_mol": 9.1}
{"reaction": "N#CCC(O)CCN + chlorine (ClCl) = N#CC(Cl)C(O)CCN + hydrogen chloride (Cl)", "heat_of_reaction_kj_per_mol": -96.4}
{"reaction": "N#CCC(O)CCN = N#CCC=CCN + water (O)", "heat_of_reaction_kj_per_mol": 60.3}
{"reaction": "[N-]=[N+]=CC=CC(N)=O + water (O) = NC(=O)C=CCO + nitrogen (N#N)", "heat_of_reaction_kj_per_mol": -206.2}
{"reaction": "[N-]=[N+]=CC=CC(N)=O + water (O) = [N-]=[N+]=CCC(O)C(N)=O", "heat_of_reaction_kj_per_mol": -12.6}
{"reaction": "CC(C)(C#N)CCl + chlorine (ClCl) = CC(C)(C#N)C(Cl)Cl + hydrogen chloride (Cl)", "heat_of_reaction_kj_per_mol": -104.7}
{"reaction": "CC(C)(C#N)CCl + methane (C) = acetonitrile (CC#N) + CC(C)CCl", "heat_of_reaction_kj_per_mol": 6.8}
{"reaction": "OC1CCCC1Cl + chlorine (ClCl) = OC1CC(Cl)CC1Cl + hydrogen chloride (Cl)", "heat_of_reaction_kj_per_mol": -128.7}
{"reaction": "OC1CCCC1Cl = OC1C=CCC1 + hydrogen chloride (Cl)", "heat_of_reaction_kj_per_mol": 63.0}
{"reaction": "N#CCCC(=O)C=CO + 1,3-butadiene (C=CC=C) = N#CCCC(=O)C1CC=CCC1O", "heat_of_reaction_kj_per_mol": -119.1}
{"reaction": "N#CCCC(=O)C=CO + hydrogen chloride (Cl) = N#CCCC(=O)C(Cl)CO", "heat_of_reaction_kj_per_mol": 5.6}
{"reaction": "NC(=O)c1cc(N)on1 + chlorine (ClCl) = NC(=O)c1noc(N)c1Cl + hydrogen chloride (Cl)", "heat_of_reaction_kj_per_mol": -97.2}
{"reaction": "c1nncc2c1CN2 + chlorine (ClCl) = Clc1nncc2c1NC2 + hydrogen chloride (Cl)", "heat_of_reaction_kj_per_mol": -123.4}
{"reaction": "c1nncc2c1CN2 + nitric acid (O[N+](=O)[O-]) = O=[N+]([O-])c1nncc2c1NC2 + water (O)", "heat_of_reaction_kj_per_mol": -116.8}